Calculated geometry of CS(=O)(=O)c1cc(N)on1, C4H6N2O3S (gas phase, Å, at the energy minimum)

Rotational constants (GHz): 2.929, 0.726, 0.659

16
CS(=O)(=O)c1cc(N)on1
O 0.0128 0.5477 1.9367
C -0.8634 -0.9527 0.5438
H -1.3921 -0.2671 3.7328
C 1.5534 1.2394 -1.9959
H 2.4258 1.0009 -1.3963
N -1.3399 -0.9600 3.0051
N 0.5337 0.8466 0.6673
H 1.8017 1.2640 -3.0548
H -1.4122 -1.7773 0.1315
C -0.8023 -0.5117 1.8319
C -0.0009 -0.0507 -0.1170
O -0.8197 0.3105 -2.5379
S 0.3756 -0.0567 -1.8431
H -2.1814 -1.4993 2.9042
H 1.0983 2.1729 -1.6815
O 1.0104 -1.3066 -2.1269